## Electron affinities of radicals (computed, gas phase, 298.15 K, from a machine-learned potential, ±0.6 kcal/mol)

{"radical": "[O]CC1CCC(CO)C(C2CC2)C1", "anion": "[O-]CC1CCC(CO)C(C2CC2)C1", "electron_affinity_kcal_per_mol": 46.0}
{"radical": "[O]CC1CCC(CO)CC1C1CC1", "anion": "[O-]CC1CCC(CO)CC1C1CC1", "electron_affinity_kcal_per_mol": 48.2}
{"radical": "O=C1[CH]C(C2CC2)CCN1Cc1ccccc1", "anion": "O=C1[CH-]C(C2CC2)CCN1Cc1ccccc1", "electron_affinity_kcal_per_mol": 37.5}
{"radical": "[CH2]C(=O)c1nc(C(F)(F)F)c[nH]1", "anion": "[CH2-]C(=O)c1nc(C(F)(F)F)c[nH]1", "electron_affinity_kcal_per_mol": 59.5}
{"radical": "CC(=O)C1=NC(C(F)(F)F)=C[N]1", "anion": "CC(=O)c1nc(C(F)(F)F)c[n-]1", "electron_affinity_kcal_per_mol": 90.5}